# Bond dissociation enthalpy by substituent, computed (isolated molecules, 298.15 K, machine-learned potential, ±2 kJ/mol)

{"substituent": "methoxy", "molecule": "COCOC(=N)CCCO", "product": "COC[O] + N=[C]CCCO", "bond_dissociation_enthalpy_kj_per_mol": 398.8}
{"substituent": "cyclobutyl", "molecule": "N=C(CCCO)OCC1CCC1", "product": "N=[C]CCCO + [O]CC1CCC1", "bond_dissociation_enthalpy_kj_per_mol": 404.8}
{"substituent": "H", "molecule": "COC(=N)CCCO", "product": "C[O] + N=[C]CCCO", "bond_dissociation_enthalpy_kj_per_mol": 409.7}
{"substituent": "allyl", "molecule": "C=CCCOC(=N)CCCO", "product": "C=CCC[O] + N=[C]CCCO", "bond_dissociation_enthalpy_kj_per_mol": 410.5}
{"substituent": "difluoromethyl", "molecule": "N=C(CCCO)OCC(F)F", "product": "N=[C]CCCO + [O]CC(F)F", "bond_dissociation_enthalpy_kj_per_mol": 414.1}
{"substituent": "4-cyanophenyl", "molecule": "N#Cc1ccc(COC(=N)CCCO)cc1", "product": "N#Cc1ccc(C[O])cc1 + N=[C]CCCO", "bond_dissociation_enthalpy_kj_per_mol": 414.7}

{"substituent": "tert-butyl", "molecule": "COc1ccc(C(C)(C)C)cc1", "product": "COc1c[c]c(C(C)(C)C)cc1 + [H]", "bond_dissociation_enthalpy_kj_per_mol": 463.9}
{"substituent": "dimethylamino", "molecule": "COc1ccc(N(C)C)cc1", "product": "COc1c[c]c(N(C)C)cc1 + [H]", "bond_dissociation_enthalpy_kj_per_mol": 464.5}
{"substituent": "isopropyl", "molecule": "COc1ccc(C(C)C)cc1", "product": "COc1c[c]c(C(C)C)cc1 + [H]", "bond_dissociation_enthalpy_kj_per_mol": 468.0}
{"substituent": "methylthio", "molecule": "COc1ccc(SC)cc1", "product": "COc1c[c]c(SC)cc1 + [H]", "bond_dissociation_enthalpy_kj_per_mol": 468.5}
{"substituent": "2-furyl", "molecule": "2-(4-methoxyphenyl)furan, COc1ccc(-c2ccco2)cc1", "product": "COc1c[c]c(-c2ccco2)cc1 + [H]", "bond_dissociation_enthalpy_kj_per_mol": 471.5}
{"substituent": "chloromethyl", "molecule": "COc1ccc(CCl)cc1", "product": "COc1c[c]c(CCl)cc1 + [H]", "bond_dissociation_enthalpy_kj_per_mol": 471.9}
{"substituent": "methoxycarbonyl", "molecule": "COC(=O)c1ccc(OC)cc1", "product": "COC(=O)c1[c]cc(OC)cc1 + [H]", "bond_dissociation_enthalpy_kj_per_mol": 474.8}
{"substituent": "acetoxy", "molecule": "COc1ccc(OC(C)=O)cc1", "product": "COc1c[c]c(OC(C)=O)cc1 + [H]", "bond_dissociation_enthalpy_kj_per_mol": 474.9}
{"substituent": "ethynyl", "molecule": "(4-methoxyphenyl)acetylene, C#Cc1ccc(OC)cc1", "product": "C#Cc1[c]cc(OC)cc1 + [H]", "bond_dissociation_enthalpy_kj_per_mol": 475.6}
{"substituent": "bromo", "molecule": "COc1ccc(Br)cc1", "product": "COc1c[c]c(Br)cc1 + [H]", "bond_dissociation_enthalpy_kj_per_mol": 476.0}
{"substituent": "chloro", "molecule": "COc1ccc(Cl)cc1", "product": "COc1c[c]c(Cl)cc1 + [H]", "bond_dissociation_enthalpy_kj_per_mol": 477.7}
{"substituent": "fluoro", "molecule": "COc1ccc(F)cc1", "product": "COc1c[c]c(F)cc1 + [H]", "bond_dissociation_enthalpy_kj_per_mol": 480.9}

{"substituent": "methoxycarbonyl", "molecule": "COC(=O)CC(N)CC(=O)O", "product": "COC(=O)CC(N)[CH]C(=O)O + [H]", "bond_dissociation_enthalpy_kj_per_mol": 398.6}
{"substituent": "fluoro", "molecule": "NC(CF)CC(=O)O", "product": "NC([CH]C(=O)O)CF + [H]", "bond_dissociation_enthalpy_kj_per_mol": 399.4}
{"substituent": "aminomethyl", "molecule": "NCCC(N)CC(=O)O", "product": "NCCC(N)[CH]C(=O)O + [H]", "bond_dissociation_enthalpy_kj_per_mol": 399.6}
{"substituent": "amino", "molecule": "NCC(N)CC(=O)O", "product": "NCC(N)[CH]C(=O)O + [H]", "bond_dissociation_enthalpy_kj_per_mol": 402.2}
{"substituent": "vinyl", "molecule": "C=CCC(N)CC(=O)O", "product": "C=CCC(N)[CH]C(=O)O + [H]", "bond_dissociation_enthalpy_kj_per_mol": 402.4}
{"substituent": "cyano", "molecule": "N#CCC(N)CC(=O)O", "product": "N#CCC(N)[CH]C(=O)O + [H]", "bond_dissociation_enthalpy_kj_per_mol": 402.7}
{"substituent": "H", "molecule": "CC(N)CC(=O)O", "product": "CC(N)[CH]C(=O)O + [H]", "bond_dissociation_enthalpy_kj_per_mol": 402.7}
{"substituent": "ethyl", "molecule": "CCCC(N)CC(=O)O", "product": "CCCC(N)[CH]C(=O)O + [H]", "bond_dissociation_enthalpy_kj_per_mol": 403.1}
{"substituent": "tert-butyl", "molecule": "CC(C)(C)CC(N)CC(=O)O", "product": "CC(C)(C)CC(N)[CH]C(=O)O + [H]", "bond_dissociation_enthalpy_kj_per_mol": 403.4}
{"substituent": "mercapto", "molecule": "NC(CS)CC(=O)O", "product": "NC([CH]C(=O)O)CS + [H]", "bond_dissociation_enthalpy_kj_per_mol": 404.5}
{"substituent": "carbamoyl", "molecule": "NC(=O)CC(N)CC(=O)O", "product": "NC(=O)CC(N)[CH]C(=O)O + [H]", "bond_dissociation_enthalpy_kj_per_mol": 404.9}
{"substituent": "methylsulfonyl", "molecule": "CS(=O)(=O)CC(N)CC(=O)O", "product": "CS(=O)(=O)CC(N)[CH]C(=O)O + [H]", "bond_dissociation_enthalpy_kj_per_mol": 405.5}